## Calculated bonds broken and formed (isolated molecules, 298.15 K, bond dissociation enthalpies in kJ/mol, machine-learned potential, ±1.9 kJ/mol)

FC1(Br)CCC1 + chloromethane (CCl) -> methane (C) + FC1(Br)CCC1Cl
Broken: H-C in FC1(Br)CCC1 418.3, C-Cl in chloromethane (CCl) 349.7
Formed: H-C in methane (C) 438.0, C-Cl in FC1(Br)CCC1Cl 347.8
ΔH = 768.0 - 785.8 = -17.8 kJ/mol